## Enthalpies of isomers, computed (gas phase, 298.15 K)

### C5H7BrO3 (±0.008 eV)

isomer: enthalpy above the lowest of these (eV)
O=C(O)[C@H](Br)C[C@@H]1CO1: 0.007
O=C(O)[C@H](Br)C[C@H]1CO1: 0.000

### C10H22N2O (±0.01 eV)

CC(C)(C)[C@H]1CC[C@@H](NN)[C@H](O)C1: 0.169
CC(C)(C)[C@H]1CC[C@@H](NN)[C@@H](O)C1: 0.143
CC(C)(C)[C@H]1CC[C@H](NN)[C@H](O)C1: 0.025
CC(C)(C)[C@H]1CC[C@H](NN)[C@@H](O)C1: 0.000

### C9H14 (±0.008 eV)

C1CC1[C@@H]1C[C@@H]1C1CC1: 0.048
C1CC1[C@H]1C[C@@H]1C1CC1: 0.000

### C9H14O3 (±0.02 eV)

CC#CC[C@H](COC)OC(C)=O: 1.627
C=CC[C@H](C[C@@H]1CO1)OC(C)=O: 1.295
C=C(C)C[C@H](OC(C)=O)[C@@H]1CO1: 1.219
C=C(CO/C=C/CC)C(=O)OC: 1.215
C=CC[C@H](CC(C)=O)OC(C)=O: 0.024
C=C[C@H](CCC(C)=O)OC(C)=O: 0.000

### C11H19BFN3O3 (±0.013 eV)

CC(=O)CN(C)[C@]1(C#N)C[C@@H](B(O)O)CC[C@]1(N)F: 0.191
CC(=O)CN(C)[C@]1(C#N)C[C@H](B(O)O)CC[C@]1(N)F: 0.113
CC(=O)CN(C)[C@]1(C#N)C[C@@H](B(O)O)CC[C@@]1(N)F: 0.036
CC(=O)CN(C)[C@]1(C#N)C[C@H](B(O)O)CC[C@@]1(N)F: 0.000

### C11H15N3O5S (±0.04 eV)

NS(=O)(=O)c1cncc([N+](=O)[O-])c1OCC1CCCC1: 3.584
COCC(=O)N[C@H]1C[C@H]1Oc1cnnc(S(C)(=O)=O)c1: 3.075
COC(=O)c1snnc1[C@](OCN)(C(C)=O)C1COC1: 2.578
C=Cc1cc(NC(=O)N[C@H]2C[C@@H](S(C)(=O)=O)CO2)no1: 1.551
O=C(O)c1[nH]ncc1NS(=O)(=O)[C@H]1CCC[C@@H]2CO[C@@H]21: 1.022
COCC(=O)Nc1c(C(C)=O)ccnc1CS(N)(=O)=O: 0.164
CC(=O)N[C@H](O)Cc1ncc(C(C)=O)nc1S(C)(=O)=O: 0.000

### C10H10F3NOS (±0.03 eV)

C=C[C@H](N/C=C\OC(F)(F)F)c1cccs1: 2.200
C[S@](=O)/C=N/Cc1ccc(C(F)(F)F)cc1: 2.031
C=C[C@H](N/C=C\c1cccs1)OC(F)(F)F: 1.793
O=C(Cc1ccc(C(F)(F)F)cc1)NCS: 0.000

### C5H11NO (±0.007 eV)

C/C(O)=C\N(C)C: 0.275
C/C(O)=C/N(C)C: 0.000